Geometry (calculated, gas phase, Å, at the energy minimum):

**CCc1cc2ccc(SC)cc2o1, C11H12OS**

Rotational constants (GHz): 1.729, 0.357, 0.303

25
C11H12OS
C 0.712 3.931 -0.144
C -0.504 3.348 0.573
C -0.748 1.929 0.214
C -1.761 1.298 -0.424
C -1.395 -0.093 -0.495
C -1.964 -1.264 -1.007
C -1.270 -2.452 -0.876
C -0.012 -2.507 -0.240
S 0.732 -4.100 -0.159
C 2.264 -3.769 0.713
C 0.570 -1.354 0.278
C -0.152 -0.180 0.128
O 0.251 1.047 0.563
H 0.867 4.969 0.144
H 1.609 3.369 0.106
H 0.577 3.890 -1.224
H -1.402 3.912 0.323
H -0.365 3.422 1.653
H -2.655 1.767 -0.797
H -2.928 -1.248 -1.497
H -1.694 -3.367 -1.266
H 2.902 -3.092 0.150
H 2.074 -3.371 1.707
H 2.763 -4.731 0.806
H 1.529 -1.351 0.771

**C=Cc1cc(C(C)(C)C)ccn1, C11H15N**

Rotational constants (GHz): 1.922, 0.566, 0.483

27
C11H15N
C -2.758 -3.635 -0.307
C -1.861 -2.820 0.253
C -1.351 -1.597 -0.382
C -0.414 -0.813 0.285
C 0.085 0.355 -0.297
C 1.108 1.205 0.442
C 1.522 2.431 -0.367
C 0.505 1.677 1.769
C 2.356 0.361 0.721
C -0.408 0.671 -1.558
C -1.345 -0.170 -2.155
N -1.819 -1.279 -1.602
H -3.098 -4.521 0.209
H -3.157 -3.419 -1.287
H -1.465 -3.044 1.237
H -0.079 -1.128 1.264
H 1.978 2.150 -1.316
H 0.672 3.083 -0.571
H 2.254 3.005 0.200
H 0.234 0.837 2.407
H -0.390 2.274 1.597
H 1.229 2.290 2.307
H 2.801 0.010 -0.210
H 3.097 0.960 1.252
H 2.123 -0.508 1.334
H -0.084 1.554 -2.088
H -1.733 0.071 -3.138